Computed isomers of C10H15NO2 (isolated molecules, 298.15 K, ±2 kJ/mol):

| isomer | relative enthalpy (kJ/mol) |
| --- | --- |
| C=C[C@H](OC/C=C/C1CC1)C(N)=O | 184 |
| COCOc1cnccc1C(C)C | 78 |
| CO[C@](O)(CN)c1ccc(C)cc1 | 0 |
| CC(=O)Nc1cocc1C(C)(C)C | 2 |
| C=CO[C@H](/C=C\NC(C)=O)C1CC1 | 173 |